Geometry of c1ccc(CNCc2ccccc2)cc1, C14H15N (computed, gas phase, Å, at the energy minimum)

Rotational constants (GHz): 1.329, 0.342, 0.296

30
C14H15N
C -2.8759 0.4313 -0.0793
C 2.3894 -0.5830 1.9575
H 2.1654 -0.4941 3.0141
H -0.1381 -1.4705 2.4432
H -1.7443 0.6368 -3.7643
H -4.7223 -0.3392 -0.8477
C -3.7375 0.0328 -1.0938
H 4.4995 -0.3176 2.2353
C 2.9735 -0.8329 -0.7432
H -1.0061 2.3301 1.0983
H -0.2124 1.3372 -1.9554
H 0.3282 1.5107 0.2892
C 1.3504 -0.8095 1.0536
H -0.6990 -1.3515 0.7817
C 3.7048 -0.4828 1.5212
C -0.6716 1.3633 0.7174
C 1.6576 -0.9351 -0.2998
C -3.3362 0.1079 -2.4251
H 5.0219 -0.5309 -0.1758
H 0.8590 -1.1122 -1.0096
H 3.1963 -0.9321 -1.7964
C 3.9995 -0.6062 0.1663
C -2.0672 0.5816 -2.7340
C -1.6013 0.9117 -0.3814
N -0.6800 0.4333 1.8419
H -3.1752 0.3613 0.9574
C -0.0790 -0.8668 1.5371
C -1.2053 0.9780 -1.7146
H -4.0064 -0.2057 -3.2128
H -0.1878 0.8542 2.6194